# Computed bond dissociation enthalpy by substituent (gas phase, 298.15 K, machine-learned potential, ±0.5 kcal/mol)

substituent,molecule,product,bond dissociation enthalpy (kcal/mol)
formyl,O=CN1CCC(C(F)(F)F)CC1,O=CN1C[CH]C(C(F)(F)F)CC1 + [H],101.6
ethyl,CCN1CCC(C(F)(F)F)CC1,CCN1C[CH]C(C(F)(F)F)CC1 + [H],101.4
mercapto,FC(F)(F)C1CCN(S)CC1,FC(F)(F)C1[CH]CN(S)CC1 + [H],99.7
cyclopropyl,FC(F)(F)C1CCN(C2CC2)CC1,FC(F)(F)C1[CH]CN(C2CC2)CC1 + [H],101.4
hydroxy,ON1CCC(C(F)(F)F)CC1,ON1C[CH]C(C(F)(F)F)CC1 + [H],101.2
methoxy,CON1CCC(C(F)(F)F)CC1,CON1C[CH]C(C(F)(F)F)CC1 + [H],101.3
H,FC(F)(F)C1CCNCC1,FC(F)(F)C1[CH]CNCC1 + [H],101.2
isopropyl,CC(C)N1CCC(C(F)(F)F)CC1,CC(C)N1C[CH]C(C(F)(F)F)CC1 + [H],101.5
acetoxy,CC(=O)ON1CCC(C(F)(F)F)CC1,CC(=O)ON1C[CH]C(C(F)(F)F)CC1 + [H],101.6
methyl,CN1CCC(C(F)(F)F)CC1,CN1C[CH]C(C(F)(F)F)CC1 + [H],101.4
acetyl,CC(=O)N1CCC(C(F)(F)F)CC1,CC(=O)N1C[CH]C(C(F)(F)F)CC1 + [H],101.4
hydroxymethyl,OCN1CCC(C(F)(F)F)CC1,OCN1C[CH]C(C(F)(F)F)CC1 + [H],101.5
nitro,O=[N+]([O-])N1CCC(C(F)(F)F)CC1,O=[N+]([O-])N1C[CH]C(C(F)(F)F)CC1 + [H],101.6
trifluoromethyl,FC(F)(F)C1CCN(C(F)(F)F)CC1,FC(F)(F)C1[CH]CN(C(F)(F)F)CC1 + [H],101.8
carbamoyl,NC(=O)N1CCC(C(F)(F)F)CC1,NC(=O)N1C[CH]C(C(F)(F)F)CC1 + [H],101.7
aminomethyl,NCN1CCC(C(F)(F)F)CC1,NCN1C[CH]C(C(F)(F)F)CC1 + [H],101.4
acetamido,CC(=O)NN1CCC(C(F)(F)F)CC1,CC(=O)NN1C[CH]C(C(F)(F)F)CC1 + [H],101.4
methylthio,CSN1CCC(C(F)(F)F)CC1,CSN1C[CH]C(C(F)(F)F)CC1 + [H],98.0
vinyl,C=CN1CCC(C(F)(F)F)CC1,C=CN1C[CH]C(C(F)(F)F)CC1 + [H],101.1
bromo,FC(F)(F)C1CCN(Br)CC1,FC(F)(F)C1[CH]CN(Br)CC1 + [H],101.4

substituent,molecule,product,bond dissociation enthalpy (kcal/mol)
mercapto,O=C(O)C(Br)CS,O=C(O)[CH]Br + [CH2]S,77.8
H,CC(Br)C(=O)O,[CH3] + O=C(O)[CH]Br,84.3
4-fluorophenyl,O=C(O)C(Br)Cc1ccc(F)cc1,O=C(O)[CH]Br + [CH2]c1ccc(F)cc1,72.6
phenyl,O=C(O)C(Br)Cc1ccccc1,O=C(O)[CH]Br + [CH2]c1ccccc1,72.6
silyl,O=C(O)C(Br)C[SiH3],O=C(O)[CH]Br + [CH2][SiH3],80.5
aminomethyl,NCCC(Br)C(=O)O,[CH2]CN + O=C(O)[CH]Br,85.5

substituent,molecule,product,bond dissociation enthalpy (kcal/mol)
cyclopropyl,c1ccc(Cc2cnc(C3CC3)cn2)cc1,[c]1nc(Cc2ccccc2)cnc1C1CC1 + [H],106.8
carboxy,O=C(O)c1cnc(Cc2ccccc2)cn1,O=C(O)c1[c]nc(Cc2ccccc2)cn1 + [H],109.5
methylsulfonyl,CS(=O)(=O)c1cnc(Cc2ccccc2)cn1,CS(=O)(=O)c1[c]nc(Cc2ccccc2)cn1 + [H],110.1
acetoxy,CC(=O)Oc1cnc(Cc2ccccc2)cn1,CC(=O)Oc1[c]nc(Cc2ccccc2)cn1 + [H],107.9
methoxycarbonyl,COC(=O)c1cnc(Cc2ccccc2)cn1,COC(=O)c1[c]nc(Cc2ccccc2)cn1 + [H],108.8
chloro,Clc1cnc(Cc2ccccc2)cn1,Clc1[c]nc(Cc2ccccc2)cn1 + [H],108.4
acetamido,CC(=O)Nc1cnc(Cc2ccccc2)cn1,CC(=O)Nc1[c]nc(Cc2ccccc2)cn1 + [H],108.7
bromo,Brc1cnc(Cc2ccccc2)cn1,Brc1[c]nc(Cc2ccccc2)cn1 + [H],108.5
formyl,O=Cc1cnc(Cc2ccccc2)cn1,O=Cc1[c]nc(Cc2ccccc2)cn1 + [H],109.0
dimethylamino,CN(C)c1cnc(Cc2ccccc2)cn1,CN(C)c1[c]nc(Cc2ccccc2)cn1 + [H],103.8
acetyl,CC(=O)c1cnc(Cc2ccccc2)cn1,CC(=O)c1[c]nc(Cc2ccccc2)cn1 + [H],108.9
mercapto,Sc1cnc(Cc2ccccc2)cn1,Sc1[c]nc(Cc2ccccc2)cn1 + [H],107.0
vinyl,C=Cc1cnc(Cc2ccccc2)cn1,C=Cc1[c]nc(Cc2ccccc2)cn1 + [H],106.7
ethynyl,C#Cc1cnc(Cc2ccccc2)cn1,C#Cc1[c]nc(Cc2ccccc2)cn1 + [H],107.9
methoxy,COc1cnc(Cc2ccccc2)cn1,COc1[c]nc(Cc2ccccc2)cn1 + [H],107.4
trifluoromethyl,FC(F)(F)c1cnc(Cc2ccccc2)cn1,FC(F)(F)c1[c]nc(Cc2ccccc2)cn1 + [H],108.5
isopropyl,CC(C)c1cnc(Cc2ccccc2)cn1,CC(C)c1[c]nc(Cc2ccccc2)cn1 + [H],106.9
hydroxymethyl,OCc1cnc(Cc2ccccc2)cn1,OCc1[c]nc(Cc2ccccc2)cn1 + [H],106.8
ethyl,CCc1cnc(Cc2ccccc2)cn1,CCc1[c]nc(Cc2ccccc2)cn1 + [H],106.8
methyl,Cc1cnc(Cc2ccccc2)cn1,Cc1[c]nc(Cc2ccccc2)cn1 + [H],106.8